# Geometry (computed, gas phase, Å, at the energy minimum)

## C=C(C)[C@@H](O)/C=C\C1CC1, C9H14O

24
C9H14O
C 1.7578 0.6338 2.4473
O -1.9630 0.8312 -1.8570
H -1.0431 -2.5593 -3.2559
H 1.2154 1.2789 0.4095
C -0.8731 0.2194 -1.1781
C -0.5247 -1.0781 -1.8624
C 1.0676 1.9598 2.5051
H 0.9430 -2.6384 -1.9272
H -2.1755 -0.5456 0.3956
C 0.7671 -1.6945 -1.4168
H 2.8053 0.6131 2.1903
C -1.2354 -0.0228 0.2597
H 1.6445 2.8452 2.2881
H -2.2315 -1.1429 -3.0891
H 0.0057 0.8707 -1.2366
H 0.7644 -1.8744 -0.3408
H 1.4416 -0.1304 3.1416
H 1.6062 -1.0278 -1.6274
C 0.7787 1.0169 1.3613
H -2.2671 1.5566 -1.3077
H -0.9301 0.0880 2.3127
H 0.2862 2.0909 3.2388
C -0.5251 0.3336 1.3351
C -1.3148 -1.6240 -2.7860

Rotational constants (GHz): 2.531, 0.693, 0.595

## C=C(C)[C@@H](O)/C=C\CN, C7H13NO

22
C7H13NO
H -1.6747 -1.3285 3.3659
H 0.8507 0.2535 -3.5979
C 0.0845 -0.9520 0.3952
C -0.9599 -0.7458 1.4703
H -2.6124 0.4767 2.0744
H 0.6247 -1.8778 0.6336
H 2.1508 1.8344 -0.1374
H 1.6196 0.1953 1.4177
C -0.9560 -1.4927 2.5748
H 0.0694 -0.9475 -1.5556
C -1.9543 0.3447 1.2183
H -2.5522 0.1069 0.3400
N 1.1530 0.1057 -2.6431
C 1.0885 0.1715 0.4716
H 1.2131 2.2086 -2.2380
H -0.2578 1.3572 -1.7752
C 1.3927 1.1159 -0.4252
H -0.2370 -2.2896 2.7109
H -1.4451 1.2888 1.0167
O -0.5805 -1.0723 -0.8401
C 0.8276 1.2795 -1.8126
H 2.1552 -0.0326 -2.6645

Rotational constants (GHz): 3.141, 0.937, 0.912

## C=C(C)[C@@H](O)/C=C\F, C6H9FO

17
C6H9FO
H 0.6609 -0.2540 -1.9463
C 1.0359 -1.5152 1.3013
H 0.7140 -2.4089 1.8177
C 0.1389 -0.6548 0.8217
O 1.9546 0.7765 0.2185
C -1.3412 -0.8497 0.9560
C 0.5503 0.5996 0.0940
F -1.3591 2.2734 -1.3274
H -1.8228 -0.8931 -0.0218
H -1.7937 -0.0172 1.4977
H -0.9631 1.2450 -3.0183
H 2.0942 -1.3348 1.1964
H -1.5624 -1.7701 1.4909
C 0.1736 0.5113 -1.3574
C -0.6959 1.2985 -1.9741
H 0.0223 1.4440 0.5477
H 2.1935 1.5496 -0.2967

Rotational constants (GHz): 3.102, 1.376, 1.083

## C=C(C)[C@@H](O)/C=C\O, C6H10O2

18
C6H10O2
C 0.3480 0.0511 -0.8479
H -1.3028 -0.4314 -1.7820
H -0.7817 -1.8248 1.8743
O -1.1056 2.6274 -0.0285
C 0.2032 2.3678 0.1852
H -0.3024 -0.1199 1.9255
H 1.0437 -0.2462 -1.6383
H 0.6966 3.1812 0.6978
H -1.4535 1.9014 -0.5660
C -0.6996 -0.9113 1.2901
C 0.8104 -2.2684 -0.1572
H 0.7120 -3.1209 0.5009
C 0.8849 1.2710 -0.1625
O -0.9164 0.3811 -1.4486
H 1.9325 1.2399 0.0995
H -1.6994 -0.6011 0.9859
H 1.4453 -2.3798 -1.0260
C 0.1845 -1.1171 0.0978

Rotational constants (GHz): 3.611, 1.326, 1.282

## C=C(C)[C@@H](O)/C=C\c1ccc(C#N)cc1, C13H13NO

28
C13H13NO
C -0.2266 0.6972 1.7764
H 2.0869 -3.2342 0.6922
N 1.0007 4.4924 -3.8041
H -0.3215 4.6622 -0.5889
C 0.6819 0.9286 -0.5587
C 0.5526 3.0453 -1.7006
H -2.8404 -1.5496 1.0657
H -0.7427 3.2827 1.4161
C -0.6051 -0.5866 1.8397
H 1.0106 -0.1010 -0.5384
C -0.9279 -1.4980 0.6957
C 0.8015 3.8453 -2.8643
H 0.5392 -4.2790 -0.7789
C 0.1215 -2.5457 0.4073
C -0.2904 -3.6091 -0.5649
H -0.1371 1.2417 2.7097
C -0.0475 3.6175 -0.5765
O -2.1400 -2.2001 0.9839
H -0.7686 -1.0300 2.8152
C 1.3411 -2.4936 0.9454
H -1.1238 -4.1860 -0.1691
H 1.4097 1.2710 -2.5497
H -1.0677 -0.9107 -0.2199
C 0.0578 1.4806 0.5656
H -0.6296 -3.1624 -1.5016
C -0.2812 2.8389 0.5443
H 1.6222 -1.7180 1.6439
C 0.9243 1.7008 -1.6855

Rotational constants (GHz): 1.204, 0.289, 0.259